## Calculated enthalpies of isomers (gas phase, 298.15 K, ±0.013 eV)

### C11H14ClNO

isomer: enthalpy above the lowest of these (eV)
CN(/C=C/c1ccc(Cl)cc1)CCO: 0.000
CN(/C=C\c1ccc(Cl)cc1)CCO: 0.162

### C14H20N2O2S

C=C[C@@H]1CCN[C@@H](S(=O)(=O)Nc2ccccc2)CC1: 0.000
C=C[C@@H]1CCN[C@H](S(=O)(=O)Nc2ccccc2)CC1: 0.088

### C11H20BrN3O6S

CO[C@@]1(NS(=O)(=O)[C@@H]2COCO2)OC[C@]2(Br)CC[C@H](NN)[C@@H]21: 0.000
CO[C@@]1(NS(=O)(=O)[C@@H]2COCO2)OC[C@@]2(Br)CC[C@@H](NN)[C@H]21: 0.122
CO[C@@]1(NS(=O)(=O)[C@@H]2COCO2)OC[C@]2(Br)CC[C@H](NN)[C@H]21: 0.437
CO[C@@]1(NS(=O)(=O)[C@@H]2COCO2)OC[C@@]2(Br)CC[C@H](NN)[C@@H]21: 0.626

### C16H22N4O3S

CS[C@@H](CO)C[C@@](N)(c1cccc(CO)c1)c1cnnn1C(C)=O: 0.000
CS[C@@H](CO)C[C@](N)(c1cccc(CO)c1)c1cnnn1C(C)=O: 0.067

### C8H13NO

C=CCCOC(=N)CC=C: 0.000
C=CCOC(=N)CC1CC1: 0.282
C#CCC(=N)OCC(C)C: 0.354
C#CCOC(=N)CC(C)C: 0.502
C=C(C)C[C@@H](N=O)C1CC1: 2.095

### C12H12Cl2O

C=CO[C@@H](/C=C/CCl)c1ccc(Cl)cc1: 0.000
C=CO[C@@H](/C=C\CCl)c1ccc(Cl)cc1: 0.081